# Proton affinities, computed (gas phase, 298.15 K, from a machine-learned potential, ±0.6 kcal/mol)

## CSN1CCC(C(F)(F)F)CC1

ion formed	atom	proton affinity (kcal/mol)
CS[NH+]1CCC(C(F)(F)F)CC1	N	219.8
C[SH+]N1CCC(C(F)(F)F)CC1	S	204.0

## CC(=O)NCOC(=O)c1cccc(C(C)(C)C)c1

ion formed	atom	proton affinity (kcal/mol)
CC(=[OH+])NCOC(=O)c1cccc(C(C)(C)C)c1	O	220.8
CC(=O)NCOC(=[OH+])c1cccc(C(C)(C)C)c1	O	220.4

## Cc1cccc2cc(C(N)=O)[nH]c12

ion formed	atom	proton affinity (kcal/mol)
Cc1cccc2cc(C(N)=[OH+])[nH]c12	O	211.9

## CC(=O)Oc1ccc(C(N)=O)o1

ion formed	atom	proton affinity (kcal/mol)
CC(=O)Oc1ccc(C(N)=[OH+])o1	O	215.0
CC(=[OH+])Oc1ccc(C(N)=O)o1	O	193.1